Calculated isomers (gas phase, 298.15 K):

C16H26N2O3S2 (±0.014 eV)

isomer: relative enthalpy (eV)
O=C(N[C@H]1CCNCS1)[C@H]1CCC[C@@H]2CS[C@@H]3OCC[C@@H]3[C@H]2O1: 0.000
O=C(N[C@H]1CCNCS1)[C@H]1CCC[C@H]2CS[C@H]3OCC[C@H]3[C@H]2O1: 0.122
O=C(N[C@H]1CCNCS1)[C@H]1CCC[C@H]2CS[C@H]3OCC[C@H]3[C@@H]2O1: 0.205
O=C(N[C@H]1CCNCS1)[C@H]1CCC[C@H]2CS[C@@H]3OCC[C@@H]3[C@H]2O1: 0.302

CH5FSi (±0.007 eV)

FC[SiH3]: 2.640
C[SiH2]F: 0.000

C5H12N2O3Si (±0.02 eV)

C[Si](C)(C)C/C(=N\O)[N+](=O)[O-]: 0.032
C[Si](C)(C)/C(C[N+](=O)[O-])=N\O: 0.000

C13H18BrF3N6S (±0.015 eV)

NNC(F)(F)c1cc(CN[C@]2(Br)NCC[C@@H]3[C@H](S)[C@@H](F)[C@H]32)cnn1: 0.286
NNC(F)(F)c1cc(CN[C@]2(Br)NCC[C@H]3[C@H](S)[C@H](F)[C@@H]32)cnn1: 0.361
NNC(F)(F)c1cc(CN[C@]2(Br)NCC[C@@H]3[C@H](S)[C@H](F)[C@@H]32)cnn1: 0.000
NNC(F)(F)c1cc(CN[C@]2(Br)NCC[C@H]3[C@@H](S)[C@@H](F)[C@@H]32)cnn1: 0.341

C7H11BN2O3S (±0.03 eV)

COc1ncc(CSC)nc1B(O)O: 0.665
N[C@H](C(=O)NCB(O)O)c1cccs1: 0.000

C6H10BrN (±0.008 eV)

N[C@H]1C=CCC[C@@H]1Br: 0.000
N[C@H]1C=CCC[C@H]1Br: 0.032

C8H14O3 (±0.009 eV)

CC(=O)O[C@H]1CCC[C@@H]1CO: 0.002
CC(=O)O[C@H]1CCC[C@H]1CO: 0.000

C19H30N2O (±0.04 eV)

c1cc(OC2CCCCC2)c(NCC2CCCCCC2)cn1: 0.000
CN(c1ccccc1)[C@H]1OCNCC[C@@H]1CCCC1CCC1: 1.433
C[C@H]([C@H]1CCCCC[C@@H]1C#N)[C@]1(C=O)CC[C@@H]2CCN[C@@H]2C1: 0.361
C#C[C@H]1CCCC[C@]1(/N=N/[C@@H]1CCC[C@@H]2CCCC[C@H]21)OC: 2.294